**Computed reaction energies (gas phase, 298.15 K, machine-learned potential, ±0.8 kcal/mol)**

{"reaction": "C#Cc1cc2cc(Cl)cc(Br)c2[nH]1 + hydrogen chloride, Cl → C#Cc1cc2cccc(Br)c2[nH]1 + chlorine, ClCl", "type": "reverse of the chlorination of the aromatic ring", "reaction_enthalpy_kcal_per_mol": 28.5}
{"reaction": "C=Cc1cc2cccc(Br)c2[nH]1 → C#Cc1cc2cccc(Br)c2[nH]1 + hydrogen, [H][H]", "type": "reverse of the hydrogenation of the C#C bond to C=C", "reaction_enthalpy_kcal_per_mol": 43.0}
{"reaction": "C#Cc1cc2cccc(Cl)c2[nH]1 + hydrogen bromide, Br → C#Cc1cc2cccc(Br)c2[nH]1 + hydrogen chloride, Cl", "type": "reverse of the exchange of bromine for chlorine", "reaction_enthalpy_kcal_per_mol": -1.5}
{"reaction": "C#Cc1cc2c([N+](=O)[O-])ccc(Br)c2[nH]1 + water, O → C#Cc1cc2cccc(Br)c2[nH]1 + nitric acid, O[N+](=O)[O-]", "type": "reverse of the nitration of the aromatic ring with nitric acid", "reaction_enthalpy_kcal_per_mol": 30.0}
{"reaction": "C#Cc1[nH]c2c(C(=O)O)cccc2c1Cl + hydrogen chloride, Cl → C#Cc1cc2cccc(C(=O)O)c2[nH]1 + chlorine, ClCl", "type": "reverse of the chlorination of the aromatic ring", "reaction_enthalpy_kcal_per_mol": 27.0}
{"reaction": "C#Cc1cc2c([N+](=O)[O-])ccc(C(=O)O)c2[nH]1 + water, O → C#Cc1cc2cccc(C(=O)O)c2[nH]1 + nitric acid, O[N+](=O)[O-]", "type": "reverse of the nitration of the aromatic ring with nitric acid", "reaction_enthalpy_kcal_per_mol": 29.2}
{"reaction": "C=Cc1cc2cccc(C(=O)O)c2[nH]1 → C#Cc1cc2cccc(C(=O)O)c2[nH]1 + hydrogen, [H][H]", "type": "reverse of the hydrogenation of the C#C bond to C=C", "reaction_enthalpy_kcal_per_mol": 43.2}
{"reaction": "C#Cc1cc2cccc(C(=O)OC)c2[nH]1 + water, O → C#Cc1cc2cccc(C(=O)O)c2[nH]1 + methanol, CO", "type": "reverse of the esterification with methanol", "reaction_enthalpy_kcal_per_mol": 4.9}
{"reaction": "C#Cc1cc2cccc(C)c2[nH]1 + isobutane, CC(C)C → C#Cc1cc2cccc(C(C)(C)C)c2[nH]1 + methane, C", "type": "reverse of the exchange of groups with methane", "reaction_enthalpy_kcal_per_mol": -1.6}
{"reaction": "C#Cc1[nH]c2c(C(C)(C)C)cccc2c1Cl + hydrogen chloride, Cl → C#Cc1cc2cccc(C(C)(C)C)c2[nH]1 + chlorine, ClCl", "type": "reverse of the chlorination of the aromatic ring", "reaction_enthalpy_kcal_per_mol": 27.4}
{"reaction": "C=Cc1cc2cccc(C(C)(C)C)c2[nH]1 → C#Cc1cc2cccc(C(C)(C)C)c2[nH]1 + hydrogen, [H][H]", "type": "reverse of the hydrogenation of the C#C bond to C=C", "reaction_enthalpy_kcal_per_mol": 42.7}
{"reaction": "C#Cc1[nH]c2c(C(C)(C)C)cccc2c1[N+](=O)[O-] + water, O → C#Cc1cc2cccc(C(C)(C)C)c2[nH]1 + nitric acid, O[N+](=O)[O-]", "type": "reverse of the nitration of the aromatic ring with nitric acid", "reaction_enthalpy_kcal_per_mol": 28.4}
{"reaction": "C#Cc1cc2cccc(C)c2[nH]1 + fluoroform, FC(F)F → C#Cc1cc2cccc(C(F)(F)F)c2[nH]1 + methane, C", "type": "reverse of the exchange of groups with methane", "reaction_enthalpy_kcal_per_mol": -4.8}
{"reaction": "acetylene, C#C + Cc1cc2cccc(C(F)(F)F)c2[nH]1 → C#Cc1cc2cccc(C(F)(F)F)c2[nH]1 + methane, C", "type": "reverse of the exchange of groups with methane", "reaction_enthalpy_kcal_per_mol": -6.3}
{"reaction": "C#Cc1cc2c([N+](=O)[O-])ccc(C(F)(F)F)c2[nH]1 + water, O → C#Cc1cc2cccc(C(F)(F)F)c2[nH]1 + nitric acid, O[N+](=O)[O-]", "type": "reverse of the nitration of the aromatic ring with nitric acid", "reaction_enthalpy_kcal_per_mol": 29.0}
{"reaction": "C=Cc1cc2cccc(C(F)(F)F)c2[nH]1 → C#Cc1cc2cccc(C(F)(F)F)c2[nH]1 + hydrogen, [H][H]", "type": "reverse of the hydrogenation of the C#C bond to C=C", "reaction_enthalpy_kcal_per_mol": 43.1}
{"reaction": "C#Cc1cc2c([N+](=O)[O-])ccc(C)c2[nH]1 + water, O → C#Cc1cc2cccc(C)c2[nH]1 + nitric acid, O[N+](=O)[O-]", "type": "reverse of the nitration of the aromatic ring with nitric acid", "reaction_enthalpy_kcal_per_mol": 31.4}
{"reaction": "C#Cc1cc2ccc([N+](=O)[O-])c(C)c2[nH]1 + water, O → C#Cc1cc2cccc(C)c2[nH]1 + nitric acid, O[N+](=O)[O-]", "type": "reverse of the nitration of the aromatic ring with nitric acid", "reaction_enthalpy_kcal_per_mol": 28.9}
{"reaction": "C#Cc1cc2cccc(C3CC=CCC3)c2[nH]1 → C#Cc1cc2cccc(C=C)c2[nH]1 + 1,3-butadiene, C=CC=C", "type": "reverse of the Diels-Alder reaction with 1,3-butadiene", "reaction_enthalpy_kcal_per_mol": 37.1}
{"reaction": "C#Cc1cc2cccc(C(C)O)c2[nH]1 → C#Cc1cc2cccc(C=C)c2[nH]1 + water, O", "type": "reverse of the addition of water to the C=C bond", "reaction_enthalpy_kcal_per_mol": 12.2}
{"reaction": "C#Cc1cc2cccc(CCCl)c2[nH]1 → C#Cc1cc2cccc(C=C)c2[nH]1 + hydrogen chloride, Cl", "type": "reverse of the addition of hydrogen chloride to the C=C bond", "reaction_enthalpy_kcal_per_mol": 13.3}
{"reaction": "C#Cc1cc2ccc(Cl)c(C=C)c2[nH]1 + hydrogen chloride, Cl → C#Cc1cc2cccc(C=C)c2[nH]1 + chlorine, ClCl", "type": "reverse of the chlorination of the aromatic ring", "reaction_enthalpy_kcal_per_mol": 29.0}
{"reaction": "C#Cc1cc2cc([N+](=O)[O-])cc(C=O)c2[nH]1 + water, O → C#Cc1cc2cccc(C=O)c2[nH]1 + nitric acid, O[N+](=O)[O-]", "type": "reverse of the nitration of the aromatic ring with nitric acid", "reaction_enthalpy_kcal_per_mol": 30.6}
{"reaction": "C#Cc1cc2cccc(C(O)O)c2[nH]1 → C#Cc1cc2cccc(C=O)c2[nH]1 + water, O", "type": "reverse of the hydration of the carbonyl group", "reaction_enthalpy_kcal_per_mol": 0.4}
{"reaction": "C#Cc1cc2cccc(C=NC)c2[nH]1 + water, O → C#Cc1cc2cccc(C=O)c2[nH]1 + methylamine, CN", "type": "reverse of the imine formation with methylamine", "reaction_enthalpy_kcal_per_mol": 6.0}
{"reaction": "C#Cc1cc2cccc(C(=O)O)c2[nH]1 + water, O → C#Cc1cc2cccc(C=O)c2[nH]1 + hydrogen peroxide, OO", "type": "reverse of the oxidation of the C(=O)-H group with hydrogen peroxide", "reaction_enthalpy_kcal_per_mol": 86.6}
{"reaction": "C#Cc1cc2ccc(Cl)c(Cl)c2[nH]1 + hydrogen chloride, Cl → C#Cc1cc2cccc(Cl)c2[nH]1 + chlorine, ClCl", "type": "reverse of the chlorination of the aromatic ring", "reaction_enthalpy_kcal_per_mol": 27.4}
{"reaction": "C#Cc1cc2ccc([N+](=O)[O-])c(Cl)c2[nH]1 + water, O → C#Cc1cc2cccc(Cl)c2[nH]1 + nitric acid, O[N+](=O)[O-]", "type": "reverse of the nitration of the aromatic ring with nitric acid", "reaction_enthalpy_kcal_per_mol": 24.4}
{"reaction": "C=Cc1cc2cccc(Cl)c2[nH]1 → C#Cc1cc2cccc(Cl)c2[nH]1 + hydrogen, [H][H]", "type": "reverse of the hydrogenation of the C#C bond to C=C", "reaction_enthalpy_kcal_per_mol": 43.0}
{"reaction": "C#Cc1[nH]c2c(Cl)cccc2c1Cl + hydrogen chloride, Cl → C#Cc1cc2cccc(Cl)c2[nH]1 + chlorine, ClCl", "type": "reverse of the chlorination of the aromatic ring", "reaction_enthalpy_kcal_per_mol": 27.0}
{"reaction": "C#Cc1cc2ccc([N+](=O)[O-])c(F)c2[nH]1 + water, O → C#Cc1cc2cccc(F)c2[nH]1 + nitric acid, O[N+](=O)[O-]", "type": "reverse of the nitration of the aromatic ring with nitric acid", "reaction_enthalpy_kcal_per_mol": 24.4}
{"reaction": "C#Cc1cc2c(Cl)ccc(F)c2[nH]1 + hydrogen chloride, Cl → C#Cc1cc2cccc(F)c2[nH]1 + chlorine, ClCl", "type": "reverse of the chlorination of the aromatic ring", "reaction_enthalpy_kcal_per_mol": 29.2}
{"reaction": "C=Cc1cc2cccc(F)c2[nH]1 → C#Cc1cc2cccc(F)c2[nH]1 + hydrogen, [H][H]", "type": "reverse of the hydrogenation of the C#C bond to C=C", "reaction_enthalpy_kcal_per_mol": 42.9}
{"reaction": "acetylene, C#C + Cc1cc2cccc(F)c2[nH]1 → C#Cc1cc2cccc(F)c2[nH]1 + methane, C", "type": "reverse of the exchange of groups with methane", "reaction_enthalpy_kcal_per_mol": -6.6}
{"reaction": "C#Cc1cc2c([N+](=O)[O-])ccc(NC(C)=O)c2[nH]1 + water, O → C#Cc1cc2cccc(NC(C)=O)c2[nH]1 + nitric acid, O[N+](=O)[O-]", "type": "reverse of the nitration of the aromatic ring with nitric acid", "reaction_enthalpy_kcal_per_mol": 31.1}
{"reaction": "C#Cc1cc2ccc([N+](=O)[O-])c(NC(C)=O)c2[nH]1 + water, O → C#Cc1cc2cccc(NC(C)=O)c2[nH]1 + nitric acid, O[N+](=O)[O-]", "type": "reverse of the nitration of the aromatic ring with nitric acid", "reaction_enthalpy_kcal_per_mol": 31.7}
{"reaction": "C#Cc1[nH]c2c(NC(C)=O)cccc2c1Cl + hydrogen chloride, Cl → C#Cc1cc2cccc(NC(C)=O)c2[nH]1 + chlorine, ClCl", "type": "reverse of the chlorination of the aromatic ring", "reaction_enthalpy_kcal_per_mol": 27.5}
{"reaction": "C#Cc1cc2cccc(NC(=O)CCl)c2[nH]1 + hydrogen chloride, Cl → C#Cc1cc2cccc(NC(C)=O)c2[nH]1 + chlorine, ClCl", "type": "reverse of the chlorination of a saturated carbon", "reaction_enthalpy_kcal_per_mol": 26.7}
{"reaction": "C#Cc1cc2c([N+](=O)[O-])ccc(O)c2[nH]1 + water, O → C#Cc1cc2cccc(O)c2[nH]1 + nitric acid, O[N+](=O)[O-]", "type": "reverse of the nitration of the aromatic ring with nitric acid", "reaction_enthalpy_kcal_per_mol": 31.8}
{"reaction": "C#Cc1[nH]c2c(O)cccc2c1Cl + hydrogen chloride, Cl → C#Cc1cc2cccc(O)c2[nH]1 + chlorine, ClCl", "type": "reverse of the chlorination of the aromatic ring", "reaction_enthalpy_kcal_per_mol": 27.2}
{"reaction": "C=Cc1cc2cccc(O)c2[nH]1 → C#Cc1cc2cccc(O)c2[nH]1 + hydrogen, [H][H]", "type": "reverse of the hydrogenation of the C#C bond to C=C", "reaction_enthalpy_kcal_per_mol": 42.7}
{"reaction": "C#Cc1[nH]c2c(O)cccc2c1[N+](=O)[O-] + water, O → C#Cc1cc2cccc(O)c2[nH]1 + nitric acid, O[N+](=O)[O-]", "type": "reverse of the nitration of the aromatic ring with nitric acid", "reaction_enthalpy_kcal_per_mol": 28.2}
{"reaction": "C#Cc1cc2cc([N+](=O)[O-])cc(OC(C)=O)c2[nH]1 + water, O → C#Cc1cc2cccc(OC(C)=O)c2[nH]1 + nitric acid, O[N+](=O)[O-]", "type": "reverse of the nitration of the aromatic ring with nitric acid", "reaction_enthalpy_kcal_per_mol": 32.5}
{"reaction": "C#Cc1cc2cccc(OC=O)c2[nH]1 + ethane, CC → C#Cc1cc2cccc(OC(C)=O)c2[nH]1 + methane, C", "type": "reverse of the exchange of groups with methane", "reaction_enthalpy_kcal_per_mol": -10.2}
{"reaction": "C#Cc1cc2cccc(O)c2[nH]1 + acetic acid, CC(=O)O → C#Cc1cc2cccc(OC(C)=O)c2[nH]1 + water, O", "type": "reverse of the hydrolysis of the C(=O)-O bond", "reaction_enthalpy_kcal_per_mol": 2.9}
{"reaction": "C#Cc1[nH]c2c(OC(C)=O)cccc2c1Cl + hydrogen chloride, Cl → C#Cc1cc2cccc(OC(C)=O)c2[nH]1 + chlorine, ClCl", "type": "reverse of the chlorination of the aromatic ring", "reaction_enthalpy_kcal_per_mol": 27.0}